Conformers, calculated (isolated molecules, atoms numbered as in the SMILES, hydrogens last, ±0.004 eV):

**CC(=O)N[C@@H]1CCc2ncoc21**

conformer: shape | relative energy (eV)
1: C1-C2-N4-C5 -179°; C2-N4-C5-C6 -80° | 0.000
2: C1-C2-N4-C5 178°; C2-N4-C5-C6 -82° | 0.013
3: C1-C2-N4-C5 174°; C2-N4-C5-C6 53° | 0.043
4: C1-C2-N4-C5 12°; C2-N4-C5-C6 -163° | 0.127
5: C1-C2-N4-C5 -11°; C2-N4-C5-C6 -82° | 0.131

**CC(=O)N[C@@H]1CCc2nnc(B(O)O)cc21**

1: C1-C2-N4-C5 -177°; C2-N4-C5-C6 -170°; N10-C11-B12-O13 0°; C11-B12-O13-H26 0°; C11-B12-O14-H27 -180°; hydrogen bond O13-H···N10 2.21 Å | 0.000
2: C1-C2-N4-C5 179°; C2-N4-C5-C6 -77°; N10-C11-B12-O13 -180°; C11-B12-O13-H26 -180°; C11-B12-O14-H27 0°; hydrogen bond O14-H···N10 2.24 Å | 0.004
3: C1-C2-N4-C5 -10°; C2-N4-C5-C6 -82°; N10-C11-B12-O13 -180°; C11-B12-O13-H26 180°; C11-B12-O14-H27 0°; hydrogen bond O14-H···N10 2.24 Å | 0.147
4: C1-C2-N4-C5 177°; C2-N4-C5-C6 -78°; N10-C11-B12-O13 180°; C11-B12-O13-H26 -1°; C11-B12-O14-H27 0°; hydrogen bond O14-H···N10 2.18 Å | 0.190
5: C1-C2-N4-C5 8°; C2-N4-C5-C6 68°; N10-C11-B12-O13 -1°; C11-B12-O13-H26 -180°; C11-B12-O14-H27 180° | 0.560

**CC(=O)N[C@@H]1CCc2nocc2C[C@@H]1[N+](=O)[O-]**

1: C1-C2-N4-C5 -174°; C2-N4-C5-C6 -152°; C13-C14-N15-O16 -133° | 0.000
2: C1-C2-N4-C5 175°; C2-N4-C5-C6 -100°; C13-C14-N15-O16 -138°; hydrogen bond N4-H···O16 2.24 Å | 0.021
3: C1-C2-N4-C5 172°; C2-N4-C5-C6 -97°; C13-C14-N15-O16 -140°; hydrogen bond N4-H···O16 2.23 Å | 0.022
4: C1-C2-N4-C5 -169°; C2-N4-C5-C6 -74°; C13-C14-N15-O16 -39°; hydrogen bond N4-H···O16 2.30 Å | 0.080
5: C1-C2-N4-C5 -168°; C2-N4-C5-C6 -75°; C13-C14-N15-O16 143°; hydrogen bond N4-H···O17 2.29 Å | 0.081

**CC(=O)N[C@@H]1CCc2nocc2C[C@H]1[N+](=O)[O-]**

1: C1-C2-N4-C5 -179°; C2-N4-C5-C6 -80°; C13-C14-N15-O16 -133° | 0.000
2: C1-C2-N4-C5 172°; C2-N4-C5-C6 65°; C13-C14-N15-O16 70° | 0.002
3: C1-C2-N4-C5 173°; C2-N4-C5-C6 -155°; C13-C14-N15-O16 140° | 0.052
4: C1-C2-N4-C5 -174°; C2-N4-C5-C6 -77°; C13-C14-N15-O16 38° | 0.085
5: C1-C2-N4-C5 -168°; C2-N4-C5-C6 -78°; C13-C14-N15-O16 -144° | 0.087

**CC(=O)N[C@@H]1CN(C)O[C@@]1(Cl)NC(C)=O**

1: C1-C2-N4-C5 -173°; C2-N4-C5-C6 -63°; O9-C10-N12-C13 -177°; C10-N12-C13-C14 168°; hydrogen bond N4-H···O15 1.97 Å | 0.000
2: C1-C2-N4-C5 -170°; C2-N4-C5-C6 -67°; O9-C10-N12-C13 -178°; C10-N12-C13-C14 174°; hydrogen bond N4-H···O15 1.98 Å | 0.008
3: C1-C2-N4-C5 -174°; C2-N4-C5-C6 -166°; O9-C10-N12-C13 -60°; C10-N12-C13-C14 -174°; hydrogen bond N12-H···O3 2.01 Å | 0.044
4: C1-C2-N4-C5 -172°; C2-N4-C5-C6 -65°; O9-C10-N12-C13 -177°; C10-N12-C13-C14 167°; hydrogen bond N4-H···O15 1.99 Å | 0.059
5: C1-C2-N4-C5 -174°; C2-N4-C5-C6 -169°; O9-C10-N12-C13 -61°; C10-N12-C13-C14 -165°; hydrogen bond N12-H···O3 2.08 Å | 0.076

**CC(=O)N[C@@H]1CN(C)O[C@]1(Cl)NC(C)=O**

1: C1-C2-N4-C5 -178°; C2-N4-C5-C6 -167°; O9-C10-N12-C13 57°; C10-N12-C13-C14 170°; hydrogen bond N12-H···O3 2.03 Å | 0.000
2: C1-C2-N4-C5 -175°; C2-N4-C5-C6 -78°; O9-C10-N12-C13 -177°; C10-N12-C13-C14 -163° | 0.051
3: C1-C2-N4-C5 9°; C2-N4-C5-C6 -128°; O9-C10-N12-C13 -171°; C10-N12-C13-C14 -180° | 0.051
4: C1-C2-N4-C5 179°; C2-N4-C5-C6 -80°; O9-C10-N12-C13 -46°; C10-N12-C13-C14 164°; hydrogen bond N4-H···O15 1.84 Å | 0.058
5: C1-C2-N4-C5 -177°; C2-N4-C5-C6 -131°; O9-C10-N12-C13 177°; C10-N12-C13-C14 11° | 0.062